Vibrations of CSc1nnccc1NN, C5H8N4S, computed (gas phase, harmonic)

Harmonic vibrations (cm^-1): 62, 117, 139, 169, 176, 235, 265, 316, 340, 417, 448, 499, 538, 592, 642, 732, 753, 767, 845, 862, 942, 965, 984, 994, 1040, 1108, 1143, 1204, 1246, 1327, 1354, 1365, 1382, 1424, 1462, 1480, 1519, 1598, 1626, 1692, 3065, 3165, 3174, 3189, 3211, 3457, 3567, 3590
Zero-point energy: 366.0 kJ/mol
Entropy at 298.15 K (vibrations below 60 cm^-1 counted as 60): 410.4 J/(mol K)
Rotational constants (GHz): 1.551, 1.057, 0.635